Bonds broken and formed, computed (gas phase, 298.15 K, bond dissociation enthalpies in kJ/mol, from a machine-learned potential, ±2 kJ/mol):

C#CC#CCC#C + ClCl -> Cl + C#CC#CC(Cl)C#C
Broken: H-C in C#CC#CCC#C 329.8, Cl-Cl in ClCl 242.0
Formed: H-Cl in Cl 431.1, C-Cl in C#CC#CC(Cl)C#C 234.3
ΔH = 571.8 - 665.4 = -93.6 kJ/mol

C#CCC#CCC#C + S -> C#CCC#CCS + C#C
Broken: C-C in C#CCC#CCC#C 463.9, S-H in S 380.5
Formed: C-S in C#CCC#CCS 258.1, C-H in C#C 557.2
ΔH = 844.4 - 815.3 = 29.1 kJ/mol

C#CCC#CCC=C + N -> C=CCN + C#CCC#C
Broken: C-C in C#CCC#CCC=C 462.2, N-H in N 448.6
Formed: C-N in C=CCN 297.2, C-H in C#CCC#C 559.2
ΔH = 910.8 - 856.4 = 54.4 kJ/mol

C#CCC#CCF + [H][H] -> C#CCC#C + CF
Broken: C-C in C#CCC#CCF 516.1, H-H in [H][H] 435.4
Formed: C-H in C#CCC#C 559.2, C-H in CF 422.7
ΔH = 951.5 - 981.9 = -30.4 kJ/mol